Tautomers, computed (isolated molecules, 298.15 K, ±0.03 eV)

| tautomer A | tautomer B | ΔH (A to B) (eV) | ΔG (A to B) (eV) |
| --- | --- | --- | --- |
| Cc1cccc(NC(O)C=S)c1 | Cc1cccc(NC(=O)CS)c1 | -1.214 | -1.224 |
| Cc1cccc(NC(O)=CS)c1 | Cc1cccc(NC(=O)CS)c1 | -0.837 | -0.846 |
| Cc1cccc(N=C(O)CS)c1 | Cc1cccc(NC(=O)CS)c1 | -0.540 | -0.547 |
| N#CCC(O)=Nc1cccc(-c2ccccc2)c1 | N#CCC(=O)Nc1cccc(-c2ccccc2)c1 | -0.520 | -0.537 |
| N#CC=C(O)Nc1cccc(-c2ccccc2)c1 | N#CCC(=O)Nc1cccc(-c2ccccc2)c1 | -0.643 | -0.648 |
| N#CC=C(O)Nc1cccc(Br)c1 | N#CCC(=O)Nc1cccc(Br)c1 | -0.657 | -0.667 |
| N#CCC(O)=Nc1cccc(Br)c1 | N#CCC(=O)Nc1cccc(Br)c1 | -0.541 | -0.557 |
| N#CC=C(O)Nc1cccc(C(=O)O)c1 | N#CCC(=O)Nc1cccc(C(=O)O)c1 | -0.657 | -0.668 |
| N#CCC(O)=Nc1cccc(C(=O)O)c1 | N#CCC(=O)Nc1cccc(C(=O)O)c1 | -0.554 | -0.569 |
| N#CCC(O)=Nc1cccc(C(F)(F)F)c1 | N#CCC(=O)Nc1cccc(C(F)(F)F)c1 | -0.544 | -0.560 |
| N#CC=C(O)Nc1cccc(C(F)(F)F)c1 | N#CCC(=O)Nc1cccc(C(F)(F)F)c1 | -0.665 | -0.675 |
| N#CC=C(O)Nc1cccc(C=O)c1 | N#CCC(=O)Nc1cccc(C=O)c1 | -0.660 | -0.670 |
| N#CCC(O)=Nc1cccc(C=O)c1 | N#CCC(=O)Nc1cccc(C=O)c1 | -0.590 | -0.588 |
| N#CC=C(O)Nc1cccc(CO)c1 | N#CCC(=O)Nc1cccc(CO)c1 | -0.656 | -0.658 |
| N#CCC(O)=Nc1cccc(CO)c1 | N#CCC(=O)Nc1cccc(CO)c1 | -0.564 | -0.576 |
| N#CC=C(O)Nc1cccc(N)c1 | N#CCC(=O)Nc1cccc(N)c1 | -0.652 | -0.657 |
| N#CCC(O)=Nc1cccc(N)c1 | N#CCC(=O)Nc1cccc(N)c1 | -0.549 | -0.562 |